## Calculated electron affinities of radicals (gas phase, 298.15 K, machine-learned potential, ±0.5 kcal/mol)

radical: anion; electron affinity (kcal/mol)
[C]#Cc1cocc1C(=O)O: [C-]#Cc1cocc1C(=O)O; 91.9
C#Cc1cocc1C([O])=O: C#Cc1cocc1C(=O)[O-]; 85.1
[CH2]C(=O)OCNC(=O)c1cccc(C2CC2)c1: [CH2-]C(=O)OCNC(=O)c1cccc(C2CC2)c1; 53.6
CC(=O)OC[N]C(=O)c1cccc(C2CC2)c1: CC(=O)OC[N-]C(=O)c1cccc(C2CC2)c1; 73.7
COC(=O)C=CC([NH])=O: COC(=O)C=CC([NH-])=O; 75.6
CCC([O])C=CC=O: CCC([O-])C=CC=O; 60.9
[CH2]C(=O)NC1CCCC1Br: [CH2-]C(=O)NC1CCCC1Br; 39.6
CC(=O)[N]C1CCCC1Br: CC(=O)[N-]C1CCCC1Br; 70.8